## Snake of single atoms of H and N, H6N6, computed

Start (Å):
N 0.01 -0.01 0.08
H 0.74 1.01 0.04
N 1.49 1.40 -0.01
H 2.23 0.85 0.02
N 2.86 -0.22 0.04
H 3.49 -1.06 -0.09
N 4.38 -1.53 0.10
H 5.18 -0.57 0.05
N 5.66 0.39 0.05
H 6.45 1.18 -0.00
N 7.38 1.42 -0.03
H 7.98 0.58 -0.09

Relaxed: H2N2, 2 H2N and N2
Energy released: 2382 kJ/mol, ±2%